# Geometry (computed, isolated molecules, Å, at the energy minimum)

25
C9H13FNP
H 2.8761 0.5817 0.4865
H -0.0945 -2.3580 -1.3760
C -1.7895 1.5295 2.0739
H 1.8341 -0.5944 1.3102
F -2.4347 -1.5741 -0.6519
H 3.6425 -1.5531 -1.1827
H 1.1864 0.9773 0.7949
H -2.0256 1.4685 3.1284
H -0.9476 1.9037 -1.6030
C -0.0811 -1.4903 -0.7136
C -1.4756 0.4967 -0.0597
C -1.2173 2.8471 0.3097
N -1.5036 2.7504 1.6093
H -0.0478 -1.8517 0.3175
H -2.0302 -0.5769 1.7238
C 2.6241 -1.9354 -1.1232
H -0.9965 3.8417 -0.0561
C -1.7882 0.3832 1.2909
P 1.4498 -0.5238 -1.1160
H 2.5285 -2.5470 -0.2244
H 2.4466 -2.5581 -1.9987
C -1.1937 1.7614 -0.5597
H -1.4614 -0.4295 -1.9799
C 1.8679 0.1701 0.5325
C -1.3686 -0.7192 -0.9328
SMILES: CP(C)C[C@@H](F)c1ccncc1